## Computed reaction enthalpies from bond strengths (gas phase, 298.15 K, bond dissociation enthalpies in kJ/mol, from a machine-learned potential, ±2 kJ/mol)

CC(=O)Oc1cncc(CO)c1 + CCl → C + O=C(CCl)Oc1cncc(CO)c1; broken H-C in CC(=O)Oc1cncc(CO)c1 412, C-Cl in CCl 350; formed H-C in C 438, C-Cl in O=C(CCl)Oc1cncc(CO)c1 315; ΔH 762 - 753 = 9 kJ/mol